Conformers (computed, isolated molecules, atoms numbered as in the SMILES, hydrogens last, from a machine-learned potential, ±0.004 eV):

C=C(C)CC(=O)/C=C\c1ccc(OC)cc1:

conformer: shape | ΔE (eV)
1: C1-C2-C4-C5 111°; C2-C4-C5-O6 22°; C4-C5-C7-C8 59°; C7-C8-C9-C10 33°; C11-C12-O13-C14 -1° | 0.000
2: C1-C2-C4-C5 109°; C2-C4-C5-O6 18°; C4-C5-C7-C8 59°; C7-C8-C9-C10 -150°; C11-C12-O13-C14 1° | 0.009
3: C1-C2-C4-C5 122°; C2-C4-C5-O6 123°; C4-C5-C7-C8 -44°; C7-C8-C9-C10 139°; C11-C12-O13-C14 -180° | 0.016
4: C1-C2-C4-C5 -120°; C2-C4-C5-O6 -117°; C4-C5-C7-C8 45°; C7-C8-C9-C10 43°; C11-C12-O13-C14 -1° | 0.018
5: C1-C2-C4-C5 -20°; C2-C4-C5-O6 113°; C4-C5-C7-C8 -12°; C7-C8-C9-C10 -64°; C11-C12-O13-C14 0° | 0.054

C=C(C)CC(=O)/C=C/c1ccncc1:

1: C1-C2-C4-C5 116°; C2-C4-C5-O6 117°; C4-C5-C7-C8 180°; C7-C8-C9-C10 2° | 0.000
2: C1-C2-C4-C5 115°; C2-C4-C5-O6 115°; C4-C5-C7-C8 180°; C7-C8-C9-C10 10° | 0.001
3: C1-C2-C4-C5 129°; C2-C4-C5-O6 106°; C4-C5-C7-C8 0°; C7-C8-C9-C10 12° | 0.013
4: C1-C2-C4-C5 113°; C2-C4-C5-O6 -2°; C4-C5-C7-C8 -179°; C7-C8-C9-C10 -173° | 0.032
5: C1-C2-C4-C5 113°; C2-C4-C5-O6 -3°; C4-C5-C7-C8 1°; C7-C8-C9-C10 7° | 0.038